## Electron affinities of radicals, computed (isolated molecules, 298.15 K, machine-learned potential, ±2 kJ/mol)

radical	anion	electron affinity (kJ/mol)
CCCc1ccc([NH])cc1	CCCc1ccc([NH-])cc1	151